**Computed isomers (gas phase, 298.15 K)**

C17H26N2O (±1.3 kJ/mol)

| isomer | ΔH relative to the lowest isomer listed (kJ/mol) |
| --- | --- |
| C=C[C@H]1CCCN[C@@]1(CNc1ccccc1)C[C@H](C)O | 0.0 |
| C=C[C@H]1CCCN[C@]1(CNc1ccccc1)C[C@@H](C)O | 2.5 |
| C=C[C@H]1CCCN[C@@]1(CNc1ccccc1)C[C@@H](C)O | 5.6 |
| C=C[C@H]1CCCN[C@]1(CNc1ccccc1)C[C@H](C)O | 8.9 |

C9H15NO3 (±2 kJ/mol)

| isomer | ΔH relative to the lowest isomer listed (kJ/mol) |
| --- | --- |
| CC(=O)N[C@H]1CCC[C@@H](C(=O)O)C1 | 0.0 |
| CC(=O)O[C@H]1CCC[C@@H](C(N)=O)C1 | 11.1 |
| CC(=O)O[C@@H]1CC[C@@H](C(N)=O)CC1 | 12.0 |
| COC(=O)[C@H]1CCC[C@@H](C(N)=O)C1 | 34.9 |
| CC(=O)N[C@H]1CCC[C@@H]1OC(C)=O | 42.7 |
| COC(=O)[C@H]1CC[C@@H](NC(C)=O)C1 | 52.9 |
| COC(=O)[C@H]1CCC[C@H]1NC(C)=O | 62.4 |
| O=[N+]([O-])[C@H]1CC[C@H](O)C[C@@H]1C1CC1 | 438.2 |

C12H20F2N6O3 (±1.4 kJ/mol)

| isomer | ΔH relative to the lowest isomer listed (kJ/mol) |
| --- | --- |
| CN(C)[C@](NC(N)=O)(c1nnc(C(F)F)cc1N)[C@H](O)CCO | 0.0 |
| CN(C)[C@](NC(N)=O)(c1nnc(C(F)F)cc1N)[C@@H](O)CCO | 1.9 |

C13H12 (±1 kJ/mol)

| isomer | ΔH relative to the lowest isomer listed (kJ/mol) |
| --- | --- |
| C#C/C=C/c1cccc(CC=C)c1 | 0.0 |
| C#C/C=C\c1cccc(CC=C)c1 | 3.1 |

C9H14O3 (±0.9 kJ/mol)

| isomer | ΔH relative to the lowest isomer listed (kJ/mol) |
| --- | --- |
| C=C[C@H]1CCC[C@H](OC(C)=O)O1 | 0.0 |
| C=C[C@H]1CCC[C@@H](OC(C)=O)O1 | 2.1 |

C15H17N3O2 (±4 kJ/mol)

| isomer | ΔH relative to the lowest isomer listed (kJ/mol) |
| --- | --- |
| CC(=O)Nc1nc2ccc(/C=N/O)cc2cc1C(C)C | 0.0 |
| NC(=O)[C@H]1CCO[C@H]2[C@@H]1CC[C@H]2C#Cc1ccncn1 | 83.9 |
| O=C(N[C@H]1CCC[C@@H]2CC[C@@H]21)c1ccc2onnc2c1 | 110.1 |